Distorted molecules, computed positions (Å), displacements from the relaxed shape (Å), forces (kJ/mol/Å, ±0.9) and work on the way back, half of force times distance (kJ/mol). Atoms in the order of the SMILES, hydrogens last

## CS[C@@H]1C(=O)NC(=O)[C@@H]1C(F)F

atom x y z dx dy dz Fx Fy Fz work
C1 1.029 -2.663 0.547 -0.002 0.000 0.021 10.8 90.4 -94.3 1.0
S2 -0.381 -1.503 0.442 -0.014 0.026 -0.007 46.9 -60.1 30.5 1.2
C3 0.414 -0.135 -0.420 0.003 0.004 0.011 6.9 -5.2 -55.8 0.3
C4 1.416 0.508 0.512 -0.006 0.025 -0.007 217.2 -203.1 0.6 3.2
O5 2.554 0.094 0.754 0.018 0.000 -0.008 -154.6 69.8 -39.9 1.2
N6 0.821 1.544 1.110 0.019 -0.028 0.003 -178.0 196.8 71.3 4.3
C7 -0.465 1.865 0.618 -0.017 0.002 0.031 -73.1 31.6 -42.9 0.0
O8 -1.284 2.678 1.017 -0.061 0.014 -0.016 172.0 -118.2 -7.1 6.0
C9 -0.607 0.987 -0.639 -0.015 -0.010 0.024 48.1 81.4 -53.0 1.4
C10 -2.033 0.638 -0.995 -0.018 0.031 -0.006 96.9 -112.2 50.4 2.8
F11 -1.987 -0.211 -2.063 0.012 -0.002 0.013 -21.2 30.8 -21.1 0.3
F12 -2.696 1.741 -1.331 0.018 0.031 0.000 -35.9 4.3 -10.0 0.3
H13 0.670 -3.534 1.019 0.012 0.020 -0.005 -48.1 -88.9 62.4 1.3
H14 1.333 -2.937 -0.469 -0.026 -0.015 0.009 -0.3 14.6 19.4 0.0
H15 1.872 -2.252 1.092 0.020 -0.016 0.000 -8.0 14.3 2.0 0.2
H16 0.924 -0.496 -1.328 0.040 0.004 0.012 -36.2 17.9 29.6 0.5
H17 1.211 2.040 1.887 0.022 -0.020 -0.011 26.6 8.7 24.2 -0.1
H18 -0.233 1.598 -1.487 0.010 -0.006 0.015 -17.1 -12.8 40.8 -0.3
H19 -2.494 0.071 -0.184 0.047 -0.027 0.000 -52.9 40.0 -7.5 1.8

Sum of the work: 25.5 kJ/mol. Energy above the relaxed shape: 25.6 kJ/mol

## CC(=O)N[C@@H]1CC[C@@H]1N

atom x y z dx dy dz Fx Fy Fz work
C1 -1.977 -2.214 -1.538 -0.019 -0.022 -0.007 80.9 107.5 53.9 2.1
C2 -0.951 -1.864 -0.447 0.004 0.017 0.000 -39.3 -132.9 8.8 1.2
O3 -0.430 -2.767 0.206 -0.011 -0.004 0.004 -13.5 67.8 -28.9 0.1
N4 -0.686 -0.554 -0.265 0.007 0.005 -0.006 -25.6 70.1 -8.4 -0.1
C5 0.259 -0.036 0.685 -0.005 0.038 -0.005 18.6 -313.3 64.2 6.2
C6 -0.086 1.112 1.577 0.045 0.003 -0.017 -292.3 95.4 187.6 8.0
C7 1.320 1.634 1.421 0.014 -0.014 0.005 -26.0 69.7 -117.4 1.0
C8 1.399 0.764 0.152 -0.051 -0.006 -0.006 278.3 4.7 -72.8 6.9
N9 1.056 1.490 -1.057 0.024 -0.022 -0.030 3.1 197.6 124.7 4.0
H10 -2.465 -1.330 -1.930 -0.007 -0.023 -0.010 -11.4 10.8 -12.3 0.0
H11 -1.439 -2.704 -2.323 0.001 -0.009 0.023 23.7 -29.4 -48.8 0.4
H12 -2.705 -2.888 -1.150 -0.009 -0.007 -0.018 -40.4 -43.7 36.9 0.0
H13 -1.135 0.131 -0.861 0.000 0.011 -0.008 9.3 -26.5 13.3 0.2
H14 0.657 -0.944 1.273 0.041 -0.015 0.010 -64.0 131.3 -83.0 2.7
H15 -0.477 0.910 2.630 -0.003 0.034 0.031 49.8 11.2 -133.9 2.0
H16 -0.862 1.758 1.071 -0.007 0.006 -0.027 89.8 -44.4 48.6 1.1
H17 1.456 2.695 1.261 0.030 -0.024 -0.009 -4.5 26.2 1.4 0.4
H18 1.974 1.312 2.185 0.004 -0.001 -0.026 66.8 -45.9 70.6 0.8
H19 2.378 0.236 0.031 -0.019 -0.003 -0.002 -67.8 8.4 10.6 -0.6
H20 1.146 0.929 -1.855 0.039 0.005 -0.008 23.1 -83.2 -111.8 -0.7
H21 1.682 2.308 -1.157 0.031 0.010 0.020 -58.4 -81.3 -3.1 1.3

Sum of the work: 37.0 kJ/mol. Energy above the relaxed shape: 37.3 kJ/mol

## O=[N+]([O-])CC#Cc1cccs1

atom x y z dx dy dz Fx Fy Fz work
O1 3.145 2.437 -1.420 -0.087 0.118 -0.014 1921.3 -62.9 574.4 91.3
N2 2.118 2.422 -1.645 0.052 -0.026 0.090 -1459.8 198.6 -622.3 68.5
O3 1.669 2.424 -2.750 0.042 0.034 0.120 -185.4 -91.6 -470.2 33.7
C4 1.083 2.663 -0.741 0.017 -0.026 -0.112 77.2 917.2 217.5 23.4
C5 0.675 1.557 -0.281 0.172 0.129 -0.093 -837.2 -1844.4 699.7 223.5
C6 0.106 0.164 0.231 0.071 -0.210 0.060 1571.3 2737.3 -751.7 254.2
C7 -0.551 -0.745 0.381 -0.050 0.114 -0.224 -163.1 -1142.3 774.8 147.8
C8 -1.592 -1.314 0.140 0.023 0.197 0.010 -1037.4 -725.1 -396.2 85.3
C9 -1.864 -2.614 0.801 -0.004 0.117 -0.003 -731.8 34.8 -686.9 -4.5
C10 -1.030 -2.866 1.667 -0.099 0.119 -0.110 463.3 -469.4 821.7 96.1
S11 0.087 -1.704 1.877 -0.156 0.046 -0.002 310.8 144.7 120.0 21.0
H12 0.163 3.344 -1.213 -0.143 0.003 -0.162 265.5 -127.2 113.0 28.3
H13 1.770 3.132 0.170 0.157 -0.053 0.003 -195.1 6.0 -159.3 15.7
H14 -2.111 -1.042 -0.754 0.109 0.074 -0.082 -76.1 18.4 -24.4 2.5
H15 -2.632 -3.467 0.582 0.052 -0.076 0.000 93.7 230.7 -14.4 6.3
H16 -0.995 -3.762 2.444 -0.117 0.071 0.008 -17.3 175.2 -195.8 -6.4

Sum of the work: 1086.7 kJ/mol. Energy above the relaxed shape: 1154.8 kJ/mol

## N[C@@H]1NC(=O)[C@H]1C1CCC1

atom x y z dx dy dz Fx Fy Fz work
N1 2.422 1.824 -0.377 -0.028 -0.056 -0.027 -98.8 427.8 280.8 14.4
C2 1.384 0.947 -0.715 -0.011 -0.057 0.042 -11.0 112.8 -252.4 8.5
N3 0.432 1.529 -1.814 0.013 0.047 -0.055 -172.9 -104.8 445.6 15.8
C4 -0.737 1.333 -0.944 -0.059 0.056 0.018 327.8 -149.6 -154.7 15.3
O5 -1.902 1.333 -1.148 -0.041 -0.015 0.026 -117.3 57.6 -12.0 -1.8
C6 0.170 0.796 0.185 -0.037 -0.076 -0.042 52.5 430.2 192.2 21.4
C7 -0.050 -0.488 0.828 0.009 0.005 0.017 -65.0 -75.4 -107.3 1.4
C8 -1.389 -0.714 1.455 0.039 0.045 -0.023 -168.0 -188.4 304.3 11.0
C9 -1.357 -2.233 0.865 0.015 -0.043 -0.036 -65.5 286.3 66.4 7.8
C10 -0.387 -1.660 -0.102 -0.040 0.022 0.036 411.1 -242.9 -16.2 11.2
H11 2.099 2.897 -0.168 0.006 0.089 -0.008 58.0 -352.6 -54.3 15.3
H12 3.158 1.950 -1.016 -0.011 -0.008 0.040 74.7 -45.5 -106.8 2.4
H13 1.924 0.044 -1.004 0.097 0.003 0.026 -70.1 -39.7 -15.7 3.7
H14 0.463 1.650 -2.777 -0.010 0.079 -0.014 18.2 10.5 -176.0 -1.6
H15 0.196 1.662 1.040 -0.044 0.023 0.037 10.1 -177.2 -173.2 5.5
H16 0.778 -0.732 1.457 0.028 0.025 -0.040 46.4 -19.4 52.4 0.6
H17 -1.557 -0.687 2.601 -0.060 -0.046 0.044 72.3 14.2 -159.5 6.0
H18 -2.183 -0.104 1.072 0.021 0.067 0.080 -25.5 21.5 -68.7 2.3
H19 -0.925 -2.825 1.617 -0.016 0.058 0.014 47.1 -102.3 70.2 2.9
H20 -2.254 -2.610 0.460 0.043 0.013 -0.068 -94.0 -58.3 -18.6 1.8
H21 -0.798 -1.438 -1.026 0.053 -0.093 0.018 -106.5 98.9 -152.5 8.8
H22 0.514 -2.342 -0.395 0.032 -0.007 0.009 -123.5 95.9 56.1 2.1

Sum of the work: 154.6 kJ/mol. Energy above the relaxed shape: 164.1 kJ/mol

## C[S@@](=O)/C(O)=C\C(=O)Cc1ccc(Cl)cc1

atom x y z dx dy dz Fx Fy Fz work
C1 0.952 1.747 -2.959 0.035 0.034 0.005 -132.8 -234.1 -21.1 6.4
S2 0.706 3.111 -1.908 0.017 -0.022 -0.029 -64.3 117.6 106.8 3.4
O3 -0.147 4.089 -2.687 -0.025 -0.017 0.001 22.1 -22.8 -10.0 0.1
C4 -0.679 2.409 -0.885 -0.009 -0.004 -0.004 133.5 -51.3 39.7 0.6
O5 -1.807 2.886 -1.279 0.009 -0.025 0.011 -87.5 70.7 -65.2 1.6
C6 -0.514 1.573 0.159 0.001 0.020 0.015 15.5 -58.3 33.0 0.3
C7 0.809 1.098 0.553 -0.003 -0.005 0.025 144.2 69.5 -98.2 1.6
O8 1.815 1.397 -0.147 0.008 0.028 -0.011 -149.2 -72.4 130.8 2.3
C9 0.945 0.245 1.840 0.029 -0.012 0.058 -180.9 -8.6 -217.1 8.9
C10 0.262 -1.100 1.545 -0.035 -0.002 0.002 172.4 22.2 -68.0 3.1
C11 0.901 -1.962 0.644 0.000 0.027 -0.011 -131.0 -104.6 54.1 1.7
C12 0.346 -3.246 0.411 0.007 -0.014 0.013 45.1 128.6 -17.7 0.9
C13 -0.834 -3.563 1.036 0.009 0.022 0.000 -24.2 -32.0 18.0 0.5
Cl14 -1.519 -5.120 0.722 0.030 0.014 -0.004 -16.5 -6.7 7.6 0.3
C15 -1.472 -2.685 1.920 -0.007 0.032 -0.002 -100.6 -273.5 -82.0 3.9
C16 -0.923 -1.496 2.139 -0.035 -0.021 -0.030 43.6 326.2 166.4 6.7
H17 1.302 0.839 -2.406 -0.011 -0.042 -0.015 -1.9 103.1 -40.3 1.9
H18 1.609 2.047 -3.740 -0.015 0.014 -0.015 65.7 18.2 -44.0 0.0
H19 -0.032 1.488 -3.415 0.014 0.002 0.000 60.9 28.2 23.5 -0.5
H20 -1.574 3.556 -2.000 -0.008 -0.008 0.005 7.0 -19.9 13.8 -0.1
H21 -1.391 1.217 0.686 -0.005 -0.005 -0.007 5.7 12.0 2.0 0.1
H22 0.380 0.761 2.589 -0.022 0.003 -0.013 7.1 24.1 76.1 0.5
H23 1.982 0.139 2.016 0.011 -0.027 -0.013 87.2 -7.9 52.3 -0.2
H24 1.790 -1.686 0.133 -0.032 0.021 -0.028 62.7 28.9 -20.9 0.4
H25 0.792 -3.933 -0.290 -0.015 -0.010 -0.005 9.3 -4.9 3.4 0.1
H26 -2.387 -3.024 2.383 -0.005 -0.013 -0.028 -3.0 16.6 9.1 0.2
H27 -1.363 -0.772 2.858 0.006 0.026 -0.004 10.2 -68.9 -52.2 0.8

Sum of the work: 45.4 kJ/mol. Energy above the relaxed shape: 45.2 kJ/mol